Bonds broken and formed (computed, isolated molecules, 298.15 K, bond dissociation enthalpies in kJ/mol, ±1.8 kJ/mol)

NCNC(=O)CN + [H][H] → NCNC=O + CN
Broken: C-C in NCNC(=O)CN 345, H-H in [H][H] 435
Formed: C-H in NCNC=O 393, C-H in CN 388
ΔH = 780 - 781 = -1 kJ/mol